One bond to hydrogen stretched or pressed, calculated positions (nm) and forces (kJ/mol/nm, ±9). Atoms in the order of the SMILES, hydrogens last

| molecule | bond | relaxed length (nm) | length (nm) | force on H, away from its neighbour (kJ/mol/nm) | energy above the relaxed shape (kJ/mol) |
| --- | --- | --- | --- | --- | --- |
| FC[C@H](Br)Cc1ccc(F)cc1 | C7–H18 | 0.1082 | 0.0952 | 6462 | 37.1 |

FC[C@H](Br)Cc1ccc(F)cc1

{"atoms": ["F", "C", "C", "Br", "C", "C", "C", "C", "C", "F", "C", "C", "H", "H", "H", "H", "H", "H", "H", "H", "H"],
 "positions": [[0.1008, 0.272, 0.0828], [0.1707, 0.1526, 0.0968], [0.0948, 0.0644, 0.1933], [0.2011, -0.0984, 0.2114], [-0.0487, 0.034, 0.1514], [-0.064, -0.0222, 0.0127], [-0.0789, 0.0633, -0.0967], [-0.0908, 0.0135, -0.2259], [-0.088, -0.1236, -0.2439], [-0.0996, -0.1727, -0.3684], [-0.0745, -0.2116, -0.1383], [-0.0626, -0.1598, -0.0099], [0.2699, 0.1758, 0.1348], [0.1782, 0.1059, -0.0013], [0.0955, 0.1085, 0.2926], [-0.1029, 0.1284, 0.1585], [-0.0921, -0.0339, 0.2248], [-0.0805, 0.1574, -0.0826], [-0.1026, 0.0788, -0.311], [-0.0737, -0.318, -0.157], [-0.0519, -0.2275, 0.0738]],
 "forces": [[-11.0, 7.0, -5.0], [14.0, 2.0, -21.0], [9.0, -13.0, 17.0], [1.0, 3.0, -3.0], [-24.0, 5.0, -6.0], [4.0, -124.0, -74.0], [134.0, -6181.0, -892.0], [3.0, -129.0, 23.0], [-14.0, 48.0, -45.0], [-1.0, -17.0, 1.0], [1.0, -35.0, -15.0], [6.0, 22.0, 55.0], [-1.0, -5.0, 2.0], [-5.0, 6.0, 13.0], [-3.0, 0.0, -4.0], [1.0, -1.0, 5.0], [6.0, 6.0, -8.0], [-119.0, 6390.0, 955.0], [2.0, 8.0, -7.0], [0.0, 14.0, 7.0], [-4.0, -6.0, 1.0]]}